Calculated bond lengths and angles (gas phase, atoms numbered as in the SMILES, hydrogens last):

Nc1ccc(C/C(O)=C/C(F)(F)F)cc1:

{"bond": "N1-C2", "length_angstrom": 1.396}
{"bond": "C2:C3", "length_angstrom": 1.396}
{"bond": "C3:C4", "length_angstrom": 1.388}
{"bond": "C4:C5", "length_angstrom": 1.393}
{"bond": "C5-C6", "length_angstrom": 1.500}
{"bond": "C6-C7", "length_angstrom": 1.503}
{"bond": "C7-O8", "length_angstrom": 1.351}
{"bond": "C7=C9", "length_angstrom": 1.340}
{"bond": "C9-C10", "length_angstrom": 1.478}
{"bond": "C10-F11", "length_angstrom": 1.356}
{"bond": "C10-F12", "length_angstrom": 1.340}
{"bond": "C10-F13", "length_angstrom": 1.340}
{"bond": "C5:C14", "length_angstrom": 1.393}
{"bond": "C14:C15", "length_angstrom": 1.388}
{"bond": "C15:C2", "length_angstrom": 1.396}

{"angle": "N1-C2-C3", "value_degrees": 120.7}
{"angle": "N1-C2-C15", "value_degrees": 120.7}
{"angle": "C3-C2-C15", "value_degrees": 118.6}
{"angle": "C2-C3-C4", "value_degrees": 120.4}
{"angle": "C3-C4-C5", "value_degrees": 121.3}
{"angle": "C4-C5-C6", "value_degrees": 121.0}
{"angle": "C4-C5-C14", "value_degrees": 117.9}
{"angle": "C6-C5-C14", "value_degrees": 121.1}
{"angle": "C5-C6-C7", "value_degrees": 115.3}
{"angle": "C6-C7-O8", "value_degrees": 109.9}
{"angle": "C6-C7-C9", "value_degrees": 123.5}
{"angle": "O8-C7-C9", "value_degrees": 126.6}
{"angle": "C7-C9-C10", "value_degrees": 126.9}
{"angle": "C9-C10-F11", "value_degrees": 113.4}

c1ccc(-c2ccc([C@@H]3CO3)s2)cc1:

{"bond": "C1:C2", "length_angstrom": 1.390}
{"bond": "C2:C3", "length_angstrom": 1.389}
{"bond": "C3:C4", "length_angstrom": 1.398}
{"bond": "C4-C5", "length_angstrom": 1.465}
{"bond": "C5:C6", "length_angstrom": 1.371}
{"bond": "C6:C7", "length_angstrom": 1.420}
{"bond": "C7:C8", "length_angstrom": 1.366}
{"bond": "C8-C9", "length_angstrom": 1.476}
{"bond": "C9-C10", "length_angstrom": 1.468}
{"bond": "C10-O11", "length_angstrom": 1.429}
{"bond": "C8:S12", "length_angstrom": 1.719}
{"bond": "C4:C13", "length_angstrom": 1.399}
{"bond": "C13:C14", "length_angstrom": 1.388}
{"bond": "C14:C1", "length_angstrom": 1.391}
{"bond": "S12:C5", "length_angstrom": 1.727}
{"bond": "O11-C9", "length_angstrom": 1.425}

{"angle": "C2-C1-C14", "value_degrees": 119.5}
{"angle": "C1-C2-C3", "value_degrees": 120.3}
{"angle": "C2-C3-C4", "value_degrees": 120.7}
{"angle": "C3-C4-C5", "value_degrees": 121.2}
{"angle": "C3-C4-C13", "value_degrees": 118.6}
{"angle": "C5-C4-C13", "value_degrees": 120.2}
{"angle": "C4-C5-C6", "value_degrees": 128.6}
{"angle": "C4-C5-S12", "value_degrees": 121.0}
{"angle": "C6-C5-S12", "value_degrees": 110.4}
{"angle": "C5-C6-C7", "value_degrees": 113.4}
{"angle": "C6-C7-C8", "value_degrees": 112.6}
{"angle": "C7-C8-C9", "value_degrees": 127.7}
{"angle": "C7-C8-S12", "value_degrees": 111.3}
{"angle": "C9-C8-S12", "value_degrees": 121.0}

CO[C@@H]1CCC[C@@H]1C(C)C:

{"bond": "C1-O2", "length_angstrom": 1.408}
{"bond": "O2-C3", "length_angstrom": 1.421}
{"bond": "C3-C4", "length_angstrom": 1.525}
{"bond": "C4-C5", "length_angstrom": 1.538}
{"bond": "C5-C6", "length_angstrom": 1.546}
{"bond": "C6-C7", "length_angstrom": 1.539}
{"bond": "C7-C8", "length_angstrom": 1.525}
{"bond": "C8-C9", "length_angstrom": 1.525}
{"bond": "C8-C10", "length_angstrom": 1.524}
{"bond": "C7-C3", "length_angstrom": 1.527}

{"angle": "C1-O2-C3", "value_degrees": 112.8}
{"angle": "O2-C3-C4", "value_degrees": 111.7}
{"angle": "O2-C3-C7", "value_degrees": 107.6}
{"angle": "C4-C3-C7", "value_degrees": 102.7}
{"angle": "C3-C4-C5", "value_degrees": 104.2}
{"angle": "C4-C5-C6", "value_degrees": 105.6}
{"angle": "C5-C6-C7", "value_degrees": 106.0}
{"angle": "C6-C7-C8", "value_degrees": 114.7}
{"angle": "C6-C7-C3", "value_degrees": 103.1}
{"angle": "C8-C7-C3", "value_degrees": 115.6}
{"angle": "C7-C8-C9", "value_degrees": 110.4}
{"angle": "C7-C8-C10", "value_degrees": 111.5}
{"angle": "C9-C8-C10", "value_degrees": 110.3}